Computed reaction thermochemistry (isolated molecules, 298.15 K, ±0.04 eV)

reaction: type; reaction enthalpy (eV)
- CSCNS(=O)(=O)c1cc(C#N)ccc1Cl + Cl → CSCNS(=O)(=O)c1cccc(C#N)c1 + ClCl: reverse of the chlorination of the aromatic ring; 1.131
- CSCNS(=O)(=O)c1cccc(C#N)c1[N+](=O)[O-] + O → CSCNS(=O)(=O)c1cccc(C#N)c1 + O[N+](=O)[O-]: reverse of the nitration of the aromatic ring with nitric acid; 0.910
- CS(=O)CNS(=O)(=O)c1cccc(C#N)c1 + O → CSCNS(=O)(=O)c1cccc(C#N)c1 + OO: reverse of the oxidation of the sulfur atom with hydrogen peroxide; 2.274
- CSCNS(=O)(=O)c1cccc(C(N)=O)c1 → CSCNS(=O)(=O)c1cccc(C#N)c1 + O: reverse of the addition of water to the C≡N bond; 0.842
- N#Cc1cccc(S(=O)(=O)NCSCCl)c1 + Cl → CSCNS(=O)(=O)c1cccc(C#N)c1 + ClCl: reverse of the chlorination of a saturated carbon; 1.203
- C#N + CSCNS(=O)(=O)c1cccc(C)c1 → CSCNS(=O)(=O)c1cccc(C#N)c1 + C: reverse of the exchange of groups with methane; -0.278
- CSCNS(=O)(=O)c1cc(C#N)cc([N+](=O)[O-])c1 + O → CSCNS(=O)(=O)c1cccc(C#N)c1 + O[N+](=O)[O-]: reverse of the nitration of the aromatic ring with nitric acid; 1.120
- CSC(Cl)NS(=O)(=O)c1cccc(C#N)c1 + Cl → CSCNS(=O)(=O)c1cccc(C#N)c1 + ClCl: reverse of the chlorination of a saturated carbon; 1.263